Electron affinities of radicals, calculated (gas phase, 298.15 K, machine-learned potential, ±0.5 kcal/mol)

radical           anion              electron affinity (kcal/mol)
[O]N=Cc1conn1     [O-]N=Cc1conn1     54.6
CC(C)CC([O])O     CC(C)CC([O-])O     56.1
O=Cc1cccc([S])n1  O=Cc1cccc([S-])n1  68.3